Geometry and vibrations (computed, gas phase, Å, at the energy minimum)

C[C@H](CS)C[N+](=O)[O-], C4H9NO2S

17
C4H9NO2S
C -0.8270 -1.7072 -0.0223
C 0.0792 -0.5448 0.3606
C -0.6819 0.5653 1.0876
S -1.9860 1.3794 0.1194
C 0.7842 -0.0429 -0.8924
N 1.7221 1.0603 -0.5370
O 1.3488 2.2100 -0.7312
O 2.7866 0.7450 -0.0295
H -1.3124 -2.1155 0.8630
H -0.2582 -2.5071 -0.4948
H -1.6026 -1.3783 -0.7128
H 0.8501 -0.9039 1.0476
H -0.0048 1.3321 1.4590
H -1.1882 0.1367 1.9515
H -1.1796 2.2319 -0.5230
H 1.3914 -0.8262 -1.3361
H 0.0783 0.3650 -1.6096

Vibrational wavenumbers, cm⁻¹: 40, 88, 140, 178, 209, 228, 304, 325, 387, 483, 518, 646, 704, 760, 775, 860, 927, 946, 983, 990, 1088, 1116, 1181, 1217, 1258, 1304, 1328, 1373, 1386, 1417, 1419, 1475, 1482, 1505, 1514, 1606, 2704, 3042, 3043, 3071, 3102, 3120, 3123, 3125, 3174
Zero-point energy: 356.9 kJ/mol
Entropy at 298.15 K (vibrations below 60 cm^-1 counted as 60): 394.3 J/(mol K)
Rotational constants (GHz): 2.346, 1.253, 0.937

C#CC[C@H](CO)CCOC, C8H14O2

24
C8H14O2
C 3.3368 1.4229 -2.0353
C 2.8926 0.5877 -1.2872
C 2.3309 -0.3969 -0.3648
C 1.0347 0.0757 0.3068
C 0.5671 -0.9767 1.3099
O 0.0975 -2.1566 0.6884
C -0.0181 0.4080 -0.7518
C -1.3837 0.7756 -0.2130
O -2.0683 -0.4055 0.1763
C -3.3358 -0.1205 0.7242
H 3.7404 2.1492 -2.6958
H 3.0730 -0.6228 0.4028
H 2.1313 -1.3286 -0.8972
H 1.2566 0.9868 0.8727
H -0.2046 -0.5532 1.9579
H 1.4057 -1.2691 1.9431
H -0.7886 -1.9460 0.3733
H -0.1385 -0.4416 -1.4284
H 0.3515 1.2371 -1.3562
H -1.3004 1.4506 0.6489
H -1.9713 1.2887 -0.9818
H -3.9713 0.3862 -0.0075
H -3.7921 -1.0653 1.0040
H -3.2454 0.5141 1.6106

Vibrational wavenumbers, cm⁻¹: 54, 70, 88, 114, 148, 166, 228, 239, 252, 308, 323, 342, 376, 487, 565, 585, 628, 640, 649, 780, 858, 904, 925, 964, 990, 1026, 1070, 1103, 1117, 1154, 1165, 1186, 1198, 1232, 1254, 1268, 1291, 1316, 1349, 1385, 1400, 1416, 1425, 1439, 1483, 1485, 1485, 1500, 1509, 1513, 1529, 2171, 2979, 3001, 3014, 3022, 3031, 3044, 3047, 3059, 3081, 3089, 3096, 3144, 3463, 3767
Zero-point energy: 550.2 kJ/mol
Entropy at 298.15 K (vibrations below 60 cm^-1 counted as 60): 445.7 J/(mol K)
Rotational constants (GHz): 2.342, 0.707, 0.582

C[Si](C)(C)/C=C/O[Si](C)(C)C, C8H20OSi2

31
C8H20OSi2
C 3.5087 0.3690 -0.3230
Si 2.1820 -0.8788 -0.7447
C 2.1577 -1.1246 -2.5980
C 2.5538 -2.5045 0.0981
C 0.5348 -0.2429 -0.1817
C -0.2652 -0.9376 0.6383
O -1.4862 -0.5849 1.1020
Si -2.3400 0.8236 0.8562
C -1.3945 2.2752 1.5339
C -3.9028 0.5546 1.8169
C -2.7276 1.0529 -0.9494
H 4.4836 0.0442 -0.6904
H 3.2907 1.3381 -0.7745
H 3.5848 0.5140 0.7551
H 3.1340 -1.4469 -2.9638
H 1.4247 -1.8813 -2.8801
H 1.8974 -0.2002 -3.1158
H 3.5252 -2.8818 -0.2251
H 2.5866 -2.3928 1.1827
H 1.8087 -3.2638 -0.1422
H 0.1897 0.7245 -0.5362
H 0.0252 -1.9092 1.0211
H -0.4549 2.4431 1.0088
H -1.9920 3.1849 1.4505
H -1.1657 2.1223 2.5892
H -4.5630 1.4194 1.7380
H -4.4413 -0.3159 1.4422
H -3.6878 0.3890 2.8726
H -3.3794 1.9186 -1.0814
H -3.2501 0.1803 -1.3431
H -1.8372 1.2115 -1.5562

Vibrational wavenumbers, cm⁻¹: 18, 34, 68, 78, 118, 127, 129, 141, 154, 156, 164, 174, 179, 193, 195, 217, 218, 232, 261, 279, 311, 331, 483, 608, 633, 675, 678, 695, 699, 700, 703, 723, 752, 758, 772, 777, 813, 827, 860, 864, 869, 871, 878, 904, 991, 1195, 1247, 1286, 1286, 1293, 1294, 1294, 1299, 1392, 1453, 1458, 1459, 1460, 1461, 1462, 1466, 1467, 1470, 1471, 1477, 1479, 1638, 3025, 3026, 3028, 3032, 3032, 3034, 3106, 3108, 3110, 3110, 3111, 3112, 3113, 3114, 3117, 3123, 3124, 3125, 3137, 3166
Zero-point energy: 681.7 kJ/mol
Entropy at 298.15 K (vibrations below 60 cm^-1 counted as 60): 574.9 J/(mol K)
Rotational constants (GHz): 1.518, 0.345, 0.341

C[Si](C)(C)/C=C\O[Si](C)(C)C, C8H20OSi2

31
C8H20OSi2
C 2.0845 -3.3485 1.4913
Si 1.3919 -1.8856 0.5559
C 0.8059 -2.4380 -1.1300
C 2.7164 -0.5830 0.3553
C -0.0345 -1.2068 1.5438
C -0.7583 -0.1508 1.1619
O -0.4986 0.5132 0.0027
Si -1.3552 1.8337 -0.5382
C -3.1346 1.3520 -0.7859
C -0.5379 2.2855 -2.1377
C -1.2285 3.2058 0.7112
H 2.9272 -3.7903 0.9573
H 1.3296 -4.1254 1.6230
H 2.4357 -3.0526 2.4811
H 1.6274 -2.8583 -1.7129
H 0.0278 -3.1978 -1.0461
H 0.3932 -1.5927 -1.6813
H 3.0767 -0.2363 1.3246
H 2.3207 0.2774 -0.1850
H 3.5695 -0.9739 -0.2023
H -0.3312 -1.6549 2.4854
H -1.5883 0.2386 1.7474
H -3.5867 0.9974 0.1416
H -3.7214 2.2040 -1.1332
H -3.2236 0.5571 -1.5269
H -0.5897 1.4584 -2.8460
H 0.5131 2.5286 -1.9800
H -1.0196 3.1512 -2.5940
H -1.6315 2.9053 1.6795
H -1.7892 4.0811 0.3791
H -0.1907 3.5058 0.8587

Vibrational wavenumbers, cm⁻¹: 4, 24, 53, 67, 116, 134, 147, 152, 154, 162, 165, 168, 169, 193, 195, 208, 214, 226, 244, 280, 312, 411, 535, 598, 643, 674, 677, 690, 696, 702, 704, 706, 747, 762, 768, 776, 778, 835, 863, 864, 869, 873, 884, 918, 954, 1096, 1247, 1280, 1283, 1291, 1294, 1294, 1299, 1409, 1454, 1456, 1458, 1458, 1462, 1463, 1467, 1467, 1469, 1471, 1476, 1480, 1645, 3025, 3026, 3026, 3028, 3029, 3033, 3107, 3107, 3108, 3108, 3109, 3110, 3112, 3116, 3117, 3117, 3118, 3118, 3121, 3163
Zero-point energy: 680.9 kJ/mol
Entropy at 298.15 K (vibrations below 60 cm^-1 counted as 60): 574.3 J/(mol K)
Rotational constants (GHz): 1.477, 0.388, 0.380

C/N=C(/COC)B(O)O, C4H10BNO3

19
C4H10BNO3
C -0.1653 0.0456 2.5991
N 0.6823 0.1549 1.4244
C 0.1885 0.5011 0.2967
C 1.1806 0.5767 -0.8495
O 0.8006 -0.2727 -1.9329
C 1.0231 -1.6415 -1.6310
B -1.3201 0.8422 -0.1075
O -2.1825 1.4027 0.7823
O -1.7316 0.6170 -1.3799
H 0.0731 -0.8933 3.0957
H -1.2338 0.1011 2.3994
H 0.1072 0.8468 3.2859
H 1.2057 1.5834 -1.2676
H 2.1734 0.3096 -0.4816
H 0.7548 -2.2096 -2.5162
H 2.0750 -1.8095 -1.3918
H 0.4154 -1.9702 -0.7856
H -3.0308 1.5831 0.3688
H -1.0155 0.2325 -1.9087

Vibrational wavenumbers, cm⁻¹: 49, 86, 96, 108, 161, 224, 250, 279, 291, 341, 401, 442, 480, 589, 637, 680, 722, 828, 926, 965, 1030, 1064, 1098, 1120, 1134, 1163, 1190, 1215, 1228, 1304, 1371, 1381, 1436, 1453, 1479, 1494, 1497, 1500, 1510, 1517, 1686, 3020, 3038, 3040, 3085, 3102, 3111, 3131, 3150, 3654, 3838
Zero-point energy: 410.3 kJ/mol
Entropy at 298.15 K (vibrations below 60 cm^-1 counted as 60): 419.8 J/(mol K)
Rotational constants (GHz): 2.035, 1.299, 0.911